Enthalpies of homolysis (calculated, gas phase, 298.15 K, machine-learned potential, ±2 kJ/mol)

C=CC1CC1C(F)(F)F:

| bond | radicals formed | enthalpy of homolysis (kJ/mol) |
| --- | --- | --- |
| C-H | C=C[C]1CC1C(F)(F)F + [H] | 400.7 |
| C-H | C=[C]C1CC1C(F)(F)F + [H] | 449.8 |
| C-C | C=CC1[CH]C1 + F[C](F)F | 454.2 |
| C-H | C=CC1C[C]1C(F)(F)F + [H] | 459.1 |
| C-H | C=CC1[CH]C1C(F)(F)F + [H] | 461.3 |
| C-C | [CH]=C + FC(F)(F)C1[CH]C1 | 462.0 |
| C-H | [CH]=CC1CC1C(F)(F)F + [H] | 465.5 |
| C-F | C=CC1CC1[C](F)F + [F] | 527.7 |

C=CC1CC1C=C:

| bond | radicals formed | enthalpy of homolysis (kJ/mol) |
| --- | --- | --- |
| C-H | C=C[C]1CC1C=C + [H] | 397.2 |
| C-H | C=[C]C1CC1C=C + [H] | 447.8 |
| C-H | C=CC1[CH]C1C=C + [H] | 454.0 |
| C-C | [CH]=C + C=CC1[CH]C1 | 457.3 |
| C-H | [CH]=CC1CC1C=C + [H] | 466.8 |

C=CC1CC1C=CCC:

| bond | radicals formed | enthalpy of homolysis (kJ/mol) |
| --- | --- | --- |
| C-C | [CH2]C=CC1CC1C=C + [CH3] | 308.9 |
| C-H | C=CC1CC1C=C[CH]C + [H] | 350.6 |
| C-H | C=CC1C[C]1C=CCC + [H] | 394.5 |
| C-H | C=C[C]1CC1C=CCC + [H] | 401.9 |
| C-C | [CH]=CC1CC1C=C + [CH2]C | 421.3 |
| C-H | [CH2]CC=CC1CC1C=C + [H] | 424.7 |
| C-H | C=CC1CC1[C]=CCC + [H] | 448.9 |
| C-H | C=[C]C1CC1C=CCC + [H] | 449.9 |
| C-H | C=CC1[CH]C1C=CCC + [H] | 452.9 |
| C-H | C=CC1CC1C=[C]CC + [H] | 454.1 |
| C-C | C=CC1[CH]C1 + [CH]=CCC | 460.6 |
| C-C | [CH]=C + CCC=CC1[CH]C1 | 460.8 |
| C-H | [CH]=CC1CC1C=CCC + [H] | 466.6 |